Calculated geometry (gas phase, Å, at the energy minimum):

16
C6H9N
H -1.0946 -2.3479 -0.3470
H -0.8103 -0.2244 -1.5255
C -0.0573 -1.0166 -1.4971
H -1.2965 -2.5869 -1.9425
H -0.7240 1.3577 -0.2955
H 1.8929 0.3961 1.0315
N -0.6136 -2.3462 -1.2370
C 0.9951 -0.7199 -0.4766
H -1.1291 2.0875 3.8412
C 0.1203 1.5082 0.3743
C -0.7766 1.9262 2.8532
H 1.7576 -1.4845 -0.3858
C 1.0704 0.3414 0.3287
H 0.6350 2.4092 0.0321
C -0.3780 1.7471 1.7301
H 0.4085 -1.0472 -2.4842

Structure: C#CC/C=C\CN

25
C10H13BrS
C -0.5970 -0.2988 -2.9419
H 2.0757 -1.2315 -0.1017
C 0.4000 1.5523 -1.1301
C 1.0278 -0.1559 1.4348
H -0.3180 -1.0280 3.7273
H 0.5769 -1.7416 -1.8713
C -0.9794 1.0339 -3.0364
H -0.7678 -1.0106 0.7065
C -0.9478 -0.9569 2.8414
H -0.7678 2.9987 -2.1955
H 0.2750 -2.1543 1.5477
H 0.6873 0.8548 1.6464
Br 2.3634 -0.5052 2.8322
H 2.5937 0.4355 0.1045
H -1.7068 -1.7326 2.9100
H -1.6593 1.3503 -3.8144
C -0.4782 1.9597 -2.1266
H 0.7897 2.2788 -0.4281
C 0.2808 -0.7026 -1.9405
C -0.1191 -1.1353 1.5781
H -0.9792 -1.0237 -3.6469
H -2.5101 0.5468 1.8778
C 1.7204 -0.2160 0.0786
S -1.7504 0.6658 2.9732
C 0.7903 0.2163 -1.0255

Structure: SCC[C@@H](Br)Cc1ccccc1

18
C7H9NO
H -1.3115 -0.2714 -0.1353
O -0.4110 -3.4024 -3.9127
C -0.1496 0.8267 1.8452
N 0.4749 -0.0934 0.9082
C -0.4287 -1.9859 -2.0188
C 0.5938 2.1271 1.8564
C 0.2923 -1.4718 -1.0107
H -1.0544 3.3845 1.4862
H -1.2085 0.9995 1.6190
H 0.5765 4.2266 1.6953
H 1.6613 2.0623 2.0263
H 1.3375 -1.7327 -0.8904
C 0.0096 3.3078 1.6681
C -0.2572 -0.5487 -0.0290
H -1.4737 -1.7415 -2.1639
H 1.2480 -3.1402 -2.7978
C 0.1829 -2.9108 -2.9791
H -0.0822 0.3643 2.8332

Structure: C=CC/N=C/C=C/C=O

18
C7H9NO
C -2.2163 0.4630 -2.1046
H 1.2659 0.1110 -0.0044
H -2.8507 0.3303 -2.9683
C -0.4348 1.7557 -0.8905
H -0.6186 2.7693 -0.5258
H -2.3029 -0.2502 -1.2978
N -0.6511 0.8495 0.2173
H -1.3021 2.1905 -2.8549
C 0.3162 0.0833 0.5354
H -0.8311 -0.8036 2.1110
H 0.6030 1.7257 -1.2511
C -1.3643 1.4827 -2.0366
C 1.0642 -1.7127 2.1136
H 2.7192 -1.2402 0.7332
C 2.4239 -1.8749 1.5827
H 0.8246 -2.3585 2.9479
O 3.2096 -2.6730 2.0474
C 0.1453 -0.8479 1.6455

Structure: C=CC/N=C/C=C\C=O